Bonds broken and formed (computed, isolated molecules, 298.15 K, bond dissociation enthalpies in kJ/mol, ±2 kJ/mol)

C=CCC=CC(=O)CO + hydrogen sulfide (S) -> O=C(C=CCS)CO + ethylene (C=C); broken C-C in C=CCC=CC(=O)CO 347.8, S-H in hydrogen sulfide (S) 380.5; formed C-S in O=C(C=CCS)CO 238.5, C-H in ethylene (C=C) 462.1; ΔH 728.3 - 700.6 = 27.7 kJ/mol

N#CCNCC(=O)O + methane (C) -> propionic acid (CCC(=O)O) + N#CCN; broken C-N in N#CCNCC(=O)O 338.1, C-H in methane (C) 438.0; formed C-C in propionic acid (CCC(=O)O) 362.8, N-H in N#CCN 429.6; ΔH 776.1 - 792.4 = -16.3 kJ/mol